Enthalpies of homolysis (calculated, gas phase, 298.15 K, from a machine-learned potential, ±0.019 eV):

[N-]=[N+]=NC(=O)CF

bond: radicals formed, enthalpy of homolysis (eV)
- C-N: [N]=[N+]=[N-] + O=[C]CF, 3.352
- C-C: [N-]=[N+]=N[C]=O + [CH2]F, 3.764
- C-F: [CH2]C(=O)N=[N+]=[N-] + fluorine atom ([F]), 4.458
- C-H: [N-]=[N+]=NC(=O)[CH]F + hydrogen atom ([H]), 4.001

[N-]=[N+]=NC(=O)CN

- C-N: [N]=[N+]=[N-] + NC[C]=O, 3.378
- C-C: [N-]=[N+]=N[C]=O + [CH2]N, 3.612
- C-N: [CH2]C(=O)N=[N+]=[N-] + amino radical ([NH2]), 3.538
- C-H: [N-]=[N+]=NC(=O)[CH]N + hydrogen atom ([H]), 3.367
- N-H: [N-]=[N+]=NC(=O)C[NH] + hydrogen atom ([H]), 4.381

[N-]=[N+]=NC(=O)CO

- C-N: [N]=[N+]=[N-] + O=[C]CO, 3.448
- C-C: [N-]=[N+]=N[C]=O + [CH2]O, 3.774
- C-O: [CH2]C(=O)N=[N+]=[N-] + hydroxyl radical ([OH]), 3.885
- C-H: [N-]=[N+]=NC(=O)[CH]O + hydrogen atom ([H]), 3.570
- O-H: [N-]=[N+]=NC(=O)C[O] + hydrogen atom ([H]), 4.759

[N-]=[N+]=NC(=O)COc1ccccc1

- C-N: [N]=[N+]=[N-] + O=[C]COc1ccccc1, 3.365
- C-C: [N-]=[N+]=N[C]=O + [CH2]Oc1ccccc1, 3.656
- C-O: [CH2]C(=O)N=[N+]=[N-] + phenoxy radical ([O]c1ccccc1), 2.537
- C-O: [N-]=[N+]=NC(=O)C[O] + phenyl radical ([c]1ccccc1), 4.441
- C-H: [N-]=[N+]=NC(=O)[CH]Oc1ccccc1 + hydrogen atom ([H]), 3.778
- C-H: [N-]=[N+]=NC(=O)COc1[c]cccc1 + hydrogen atom ([H]), 4.871
- C-H: [N-]=[N+]=NC(=O)COc1c[c]ccc1 + hydrogen atom ([H]), 4.890
- C-H: [N-]=[N+]=NC(=O)COc1cc[c]cc1 + hydrogen atom ([H]), 4.934

[N-]=[N+]=NC(=O)C[SiH3]

- C-N: [N]=[N+]=[N-] + O=[C]C[SiH3], 3.383
- C-C: [N-]=[N+]=N[C]=O + [CH2][SiH3], 3.857
- C-Si: [CH2]C(=O)N=[N+]=[N-] + [SiH3], 3.601
- C-H: [N-]=[N+]=NC(=O)[CH][SiH3] + hydrogen atom ([H]), 4.143
- Si-H: [N-]=[N+]=NC(=O)C[SiH2] + hydrogen atom ([H]), 4.007

[N-]=[N+]=NC(=O)Cc1ccc(C(F)(F)F)cc1

- C-N: [N]=[N+]=[N-] + O=[C]Cc1ccc(C(F)(F)F)cc1, 3.396
- C-C: [N-]=[N+]=N[C]=O + [CH2]c1ccc(C(F)(F)F)cc1, 3.328
- C-C: [CH2]C(=O)N=[N+]=[N-] + FC(F)(F)c1cc[c]cc1, 4.233
- C-C: [N-]=[N+]=NC(=O)Cc1cc[c]cc1 + F[C](F)F, 4.796
- C-F: [N-]=[N+]=NC(=O)Cc1ccc([C](F)F)cc1 + fluorine atom ([F]), 5.162
- C-H: [N-]=[N+]=NC(=O)[CH]c1ccc(C(F)(F)F)cc1 + hydrogen atom ([H]), 3.634
- C-H: [N-]=[N+]=NC(=O)Cc1[c]cc(C(F)(F)F)cc1 + hydrogen atom ([H]), 4.932
- C-H: [N-]=[N+]=NC(=O)Cc1c[c]c(C(F)(F)F)cc1 + hydrogen atom ([H]), 4.958